Calculated geometry and vibrations (isolated molecules, Å, at the energy minimum)

C=C(C=O)[C@@H]1NCCCO1, C7H11NO2:

Frequencies (harmonic, cm-1): 64, 109, 156, 178, 222, 266, 319, 360, 450, 463, 509, 559, 600, 663, 729, 838, 867, 886, 918, 947, 969, 972, 988, 1021, 1029, 1083, 1109, 1158, 1199, 1241, 1267, 1308, 1355, 1366, 1373, 1381, 1392, 1409, 1411, 1472, 1480, 1496, 1510, 1529, 1689, 1752, 2935, 2973, 2980, 3026, 3041, 3092, 3103, 3112, 3146, 3240, 3512
Zero-point energy: 467.9 kJ/mol
Entropy at 298.15 K (vibrations below 60 cm^-1 counted as 60): 394.5 J/(mol K)
Rotational constants (GHz): 2.304, 0.985, 0.898

21
C=C(C=O)[C@@H]1NCCCO1 C7H11NO2
H 0.16 0.83 1.26
H 3.47 -0.34 -1.23
H -1.76 -0.62 1.71
C 0.37 0.26 0.34
C -1.68 1.01 -0.53
H 0.16 -1.63 -0.25
H -2.09 1.53 -1.39
C 1.84 0.31 0.05
H -2.16 -0.93 -1.30
C -1.54 -1.11 0.76
H -3.34 -0.29 -0.14
H -1.87 1.61 0.37
N -0.09 -1.08 0.56
H 3.73 1.12 0.48
H 2.34 1.72 1.54
C -2.28 -0.38 -0.36
O -0.27 0.94 -0.74
C 2.68 1.09 0.73
C 2.40 -0.53 -1.03
O 1.79 -1.37 -1.65
H -1.86 -2.14 0.84

CC[C@@H](C)C(F)(F)[C@@H]1[C@H](OC)CCN1P(C)C, C12H24F2NOP:

Frequencies (harmonic, cm-1): 40, 46, 57, 65, 96, 99, 113, 126, 146, 168, 176, 189, 210, 215, 224, 232, 244, 249, 258, 288, 305, 314, 333, 351, 377, 399, 445, 459, 490, 545, 574, 616, 687, 701, 707, 780, 811, 825, 844, 863, 870, 891, 904, 911, 963, 979, 1010, 1014, 1027, 1034, 1051, 1066, 1096, 1105, 1126, 1138, 1174, 1187, 1189, 1210, 1227, 1230, 1232, 1254, 1258, 1299, 1306, 1311, 1318, 1324, 1329, 1352, 1379, 1385, 1393, 1402, 1412, 1420, 1422, 1462, 1468, 1477, 1482, 1483, 1493, 1499, 1505, 1507, 1510, 1517, 1518, 1521, 1537, 2990, 3002, 3023, 3027, 3029, 3035, 3040, 3042, 3065, 3073, 3076, 3077, 3098, 3099, 3107, 3110, 3111, 3116, 3125, 3130, 3134, 3139, 3140, 3141
Zero-point energy: 931.7 kJ/mol
Entropy at 298.15 K (vibrations below 60 cm^-1 counted as 60): 611.2 J/(mol K)
Rotational constants (GHz): 0.540, 0.351, 0.262

41
CC[C@@H](C)C(F)(F)[C@@H]1[C@H](OC)CCN1P(C)C C12H24F2NOP
C 2.34 -0.28 -0.23
O 1.56 1.45 1.36
C 1.52 0.09 1.01
P -0.74 -2.89 -0.09
F -0.08 0.85 -1.33
H 2.77 2.88 2.13
C -0.75 0.59 -0.16
C -1.99 2.96 -1.76
H -2.56 3.50 0.23
H 1.39 -1.34 -1.88
H -0.81 1.39 2.56
H -3.20 1.95 -0.29
C 0.10 -0.39 0.68
H 1.12 -4.37 -0.80
C -1.19 1.91 0.47
C 0.37 -4.35 -0.01
H -1.78 -3.89 -2.03
H -2.04 2.63 2.31
H 0.86 -4.38 0.96
H -1.07 3.54 -1.82
C -2.31 2.59 -0.32
H -2.80 3.56 -2.18
H 2.19 -2.41 -0.73
H 3.58 1.79 0.99
H -0.31 2.54 0.47
F -1.87 -0.11 -0.53
H -2.43 0.94 1.98
H 3.37 -0.51 0.02
H 1.85 -0.51 1.86
C 2.85 1.85 1.80
H 3.18 1.22 2.63
H -0.28 -3.07 -2.51
C 1.60 -1.49 -0.82
C -1.64 1.70 1.92
H -0.48 -0.61 1.58
H -1.75 -2.12 -2.16
H -0.25 -5.24 -0.11
H 2.32 0.56 -0.92
C -1.17 -3.00 -1.87
H -1.87 2.08 -2.39
N 0.38 -1.62 -0.03

CC[C@@H](C)C(F)(F)[C@H]1[C@H](OC)CCN1P(C)C, C12H24F2NOP:

Frequencies (harmonic, cm-1): 34, 49, 53, 64, 76, 77, 91, 122, 153, 184, 189, 200, 212, 218, 222, 224, 242, 258, 268, 290, 300, 301, 331, 335, 381, 392, 447, 488, 504, 553, 606, 678, 702, 711, 718, 780, 808, 828, 831, 859, 872, 882, 907, 918, 964, 969, 977, 994, 1003, 1013, 1023, 1045, 1070, 1111, 1116, 1142, 1153, 1175, 1188, 1195, 1219, 1232, 1239, 1254, 1270, 1284, 1304, 1309, 1310, 1326, 1332, 1342, 1363, 1373, 1392, 1403, 1416, 1420, 1424, 1460, 1466, 1471, 1477, 1481, 1487, 1498, 1501, 1506, 1512, 1518, 1518, 1525, 1526, 2999, 3020, 3026, 3038, 3043, 3045, 3046, 3055, 3056, 3058, 3067, 3093, 3104, 3106, 3107, 3112, 3112, 3120, 3121, 3126, 3128, 3130, 3132, 3140
Zero-point energy: 930.9 kJ/mol
Entropy at 298.15 K (vibrations below 60 cm^-1 counted as 60): 615.2 J/(mol K)
Rotational constants (GHz): 0.548, 0.329, 0.249

41
CC[C@@H](C)C(F)(F)[C@H]1[C@H](OC)CCN1P(C)C C12H24F2NOP
F -1.33 -1.54 -1.02
C -1.94 2.04 -0.34
P 1.82 1.43 0.58
C 0.08 -1.61 1.33
H -0.52 0.46 1.43
N 0.91 0.14 -0.08
H 3.52 2.67 -0.60
C -1.81 0.76 -1.15
H -0.94 0.85 -1.81
C 3.16 0.63 1.55
C -0.27 -0.27 0.66
H -2.73 1.94 0.41
C -1.49 -0.42 -0.24
H 2.10 -2.33 1.12
H 1.41 -3.13 3.06
C 1.54 -1.09 -0.58
H -3.93 0.47 -1.33
H 2.61 -0.94 -0.73
H 3.84 1.40 1.91
H -2.20 2.88 -0.99
H -0.31 -3.02 3.49
H 3.74 -0.09 0.97
O 0.50 -1.30 2.65
H -0.78 -2.28 1.37
C -3.26 1.46 -3.12
H 1.10 -1.36 -1.54
H -2.98 -0.54 -2.40
H 0.97 -3.12 0.01
C 0.63 -2.46 3.44
H 0.91 -2.14 4.44
C -3.06 0.47 -1.98
F -2.57 -0.69 0.56
H 2.13 2.35 -1.64
C 1.23 -2.17 0.47
H -2.39 1.48 -3.78
H -3.42 2.48 -2.75
H -1.01 2.30 0.17
H 2.72 0.13 2.40
H -4.12 1.19 -3.72
C 2.79 1.91 -0.89
H 3.33 1.07 -1.34

COC(=O)CCC(=O)[SiH3], C5H10O3Si:

Frequencies (harmonic, cm-1): 20, 29, 43, 81, 150, 163, 177, 219, 273, 342, 361, 379, 486, 572, 605, 625, 682, 727, 852, 910, 949, 954, 959, 978, 1005, 1044, 1091, 1186, 1192, 1218, 1246, 1263, 1378, 1410, 1440, 1460, 1482, 1497, 1509, 1705, 1794, 2250, 2272, 2282, 3035, 3066, 3070, 3081, 3128, 3149, 3181
Zero-point energy: 376.6 kJ/mol
Entropy at 298.15 K (vibrations below 60 cm^-1 counted as 60): 445.3 J/(mol K)
Rotational constants (GHz): 3.304, 0.622, 0.603

19
COC(=O)CCC(=O)[SiH3] C5H10O3Si
C 0.85 0.92 0.52
H -2.17 -0.63 1.13
C -0.61 0.86 0.89
C -1.22 -0.98 -0.73
Si -1.61 -2.80 -1.19
H -0.36 -3.43 -1.63
O 1.26 2.19 0.39
H -0.54 -1.27 1.27
C -1.15 -0.55 0.72
H -0.70 1.19 1.93
O 1.57 -0.03 0.37
H 2.85 1.83 -0.89
H 2.82 3.40 -0.03
H -2.60 -2.79 -2.28
C 2.65 2.33 0.06
H -1.15 1.57 0.27
O -1.01 -0.19 -1.63
H 3.27 1.90 0.83
H -2.14 -3.52 -0.01

C/N=C(/CS)c1cccs1, C7H9NS2:

Frequencies (harmonic, cm-1): 40, 73, 125, 127, 174, 205, 257, 290, 293, 359, 470, 497, 560, 603, 628, 718, 723, 738, 764, 809, 856, 870, 922, 963, 1028, 1071, 1078, 1100, 1120, 1163, 1191, 1249, 1267, 1303, 1392, 1438, 1465, 1469, 1495, 1510, 1561, 1684, 2702, 3023, 3079, 3095, 3117, 3152, 3216, 3229, 3252
Zero-point energy: 379.9 kJ/mol
Entropy at 298.15 K (vibrations below 60 cm^-1 counted as 60): 426.5 J/(mol K)
Rotational constants (GHz): 1.335, 0.840, 0.562

19
C/N=C(/CS)c1cccs1 C7H9NS2
C 0.55 -0.41 -2.22
H -2.16 2.05 -0.01
C 0.12 -0.45 0.29
H 0.42 -1.49 -2.18
C 0.85 -1.85 2.20
H -1.09 -1.73 3.14
H -1.87 -0.26 1.10
S 2.35 -0.16 -2.34
H 2.28 1.17 -2.39
C -0.01 0.26 -1.00
N -0.57 1.39 -1.19
H -0.88 3.22 -0.29
H 1.42 -2.44 2.89
S 1.57 -1.25 0.77
H -0.64 1.91 0.89
C -0.87 -0.66 1.22
H 0.07 -0.01 -3.11
C -1.08 2.17 -0.08
C -0.46 -1.46 2.31

Cc1cccc(NCO)c1, C8H11NO:

Frequencies (harmonic, cm-1): 27, 49, 94, 203, 222, 239, 311, 367, 416, 446, 502, 526, 553, 623, 646, 706, 749, 784, 868, 885, 918, 983, 1009, 1015, 1029, 1046, 1063, 1120, 1153, 1191, 1205, 1242, 1296, 1347, 1350, 1383, 1417, 1432, 1449, 1497, 1498, 1528, 1533, 1552, 1641, 1663, 3040, 3062, 3107, 3129, 3140, 3155, 3178, 3190, 3203, 3593, 3818
Zero-point energy: 468.9 kJ/mol
Entropy at 298.15 K (vibrations below 60 cm^-1 counted as 60): 408.5 J/(mol K)
Rotational constants (GHz): 2.938, 0.784, 0.671

21
Cc1cccc(NCO)c1 C8H11NO
C 1.24 -1.30 -0.84
H -0.93 2.32 0.45
N -0.06 2.07 0.02
C -0.52 -0.12 0.93
H -1.21 0.35 1.62
H 0.73 -3.15 0.12
C -0.32 -1.49 0.99
C 0.22 2.84 -1.16
H -0.44 -2.34 2.95
O -0.61 2.55 -2.27
H 1.27 2.72 -1.42
C 1.04 0.08 -0.90
C 0.57 -2.08 0.09
H -1.16 -3.34 1.69
C 0.15 0.68 -0.00
H 0.04 3.89 -0.92
H 1.92 -1.76 -1.54
H 1.58 0.66 -1.63
H -2.00 -1.89 2.27
H -0.48 1.63 -2.51
C -1.02 -2.31 2.03